# Conformers of CC(=O)O[C@H]1C[N@@]1CO (calculated, gas phase, atoms numbered as in the SMILES, hydrogens last, ±0.004 eV)

conformer: shape | energy above the lowest (eV)
- 1: C1-C2-O4-C5 172°; C2-O4-C5-C6 -166°; C6-N7-C8-O9 145°; N7-C8-O9-H18 47° | 0.000
- 2: C1-C2-O4-C5 -180°; C2-O4-C5-C6 99°; C6-N7-C8-O9 21°; N7-C8-O9-H18 68° | 0.016
- 3: C1-C2-O4-C5 180°; C2-O4-C5-C6 97°; C6-N7-C8-O9 -91°; N7-C8-O9-H18 -50° | 0.059
- 4: C1-C2-O4-C5 178°; C2-O4-C5-C6 99°; C6-N7-C8-O9 161°; N7-C8-O9-H18 52° | 0.059
- 5: C1-C2-O4-C5 180°; C2-O4-C5-C6 135°; C6-N7-C8-O9 -92°; N7-C8-O9-H18 -51° | 0.083